Electron affinities of radicals, computed (isolated molecules, 298.15 K, from a machine-learned potential, ±0.6 kcal/mol)

| radical | anion | electron affinity (kcal/mol) |
| --- | --- | --- |
| [CH2]C(=O)Cc1ccc(CC(=O)O)[nH]1 | [CH2-]C(=O)Cc1ccc(CC(=O)O)[nH]1 | 56.2 |
| CC(=O)[CH]c1ccc(CC(=O)O)[nH]1 | CC(=O)[CH-]c1ccc(CC(=O)O)[nH]1 | 44.2 |
| CC(=O)Cc1ccc([CH]C(=O)O)[nH]1 | CC(=O)Cc1ccc([CH-]C(=O)O)[nH]1 | 45.2 |
| CC(=O)Cc1ccc(CC([O])=O)[nH]1 | CC(=O)Cc1ccc(CC(=O)[O-])[nH]1 | 94.0 |
| CC(=O)CC1=CC=C(CC(=O)O)[N]1 | CC(=O)Cc1ccc(CC(=O)O)[n-]1 | 59.6 |